Computed conformers (gas phase, atoms numbered as in the SMILES, hydrogens last, machine-learned potential, ±0.4 kJ/mol):

**O/N=C(/O[C@]12CCO[C@@H]1CNC2)c1ccccc1**

conformer	shape	relative energy (kJ/mol)
1	H19-O1-N2-C3 -176°; N2-C3-O4-C5 -5°; C3-O4-C5-C6 -71°; N2-C3-C13-C14 148°	0.0
2	H19-O1-N2-C3 175°; N2-C3-O4-C5 3°; C3-O4-C5-C6 -76°; N2-C3-C13-C14 -146°	2.2
3	H19-O1-N2-C3 175°; N2-C3-O4-C5 9°; C3-O4-C5-C6 -77°; N2-C3-C13-C14 42°	4.3
4	H19-O1-N2-C3 -175°; N2-C3-O4-C5 -5°; C3-O4-C5-C6 -71°; N2-C3-C13-C14 -35°	4.4

**O/N=C(\O[C@]12CCO[C@H]1CNC2)c1ccccc1**

conformer	shape	relative energy (kJ/mol)
1	H19-O1-N2-C3 -180°; N2-C3-O4-C5 49°; C3-O4-C5-C6 -106°; N2-C3-C13-C14 -167°	0.0
2	H19-O1-N2-C3 177°; N2-C3-O4-C5 77°; C3-O4-C5-C6 110°; N2-C3-C13-C14 -17°	7.2
3	H19-O1-N2-C3 -178°; N2-C3-O4-C5 -106°; C3-O4-C5-C6 -80°; N2-C3-C13-C14 -141°	7.3
4	H19-O1-N2-C3 -178°; N2-C3-O4-C5 -58°; C3-O4-C5-C6 -27°; N2-C3-C13-C14 164°	7.3
5	H19-O1-N2-C3 -175°; N2-C3-O4-C5 -86°; C3-O4-C5-C6 -141°; N2-C3-C13-C14 -174°	10.4

**O/N=C(\O[C@]12CCO[C@@H]1CNC2)c1ccccc1**

conformer	shape	relative energy (kJ/mol)
1	H19-O1-N2-C3 -179°; N2-C3-O4-C5 -47°; C3-O4-C5-C6 -36°; N2-C3-C13-C14 163°	0.0
2	H19-O1-N2-C3 178°; N2-C3-O4-C5 50°; C3-O4-C5-C6 -116°; N2-C3-C13-C14 -16°	5.2
3	H19-O1-N2-C3 -179°; N2-C3-O4-C5 -46°; C3-O4-C5-C6 -36°; N2-C3-C13-C14 -16°	5.5
4	H19-O1-N2-C3 178°; N2-C3-O4-C5 51°; C3-O4-C5-C6 -116°; N2-C3-C13-C14 -17°	10.3

**NCc1ccnc(CO)c1**

conformer	shape	relative energy (kJ/mol)
1	H11-N1-C2-C3 -71°; N1-C2-C3-C4 158°; N6-C7-C8-O9 -1°; C7-C8-O9-H19 1°; hydrogen bond O9-H···N6 1.97 Å	0.0
2	H11-N1-C2-C3 173°; N1-C2-C3-C4 -34°; N6-C7-C8-O9 2°; C7-C8-O9-H19 -2°; hydrogen bond O9-H···N6 1.97 Å	0.3
3	H11-N1-C2-C3 -58°; N1-C2-C3-C4 -87°; N6-C7-C8-O9 0°; C7-C8-O9-H19 0°; hydrogen bond O9-H···N6 1.98 Å	2.4
4	H11-N1-C2-C3 -69°; N1-C2-C3-C4 -31°; N6-C7-C8-O9 178°; C7-C8-O9-H19 -178°	9.7
5	H11-N1-C2-C3 58°; N1-C2-C3-C4 -88°; N6-C7-C8-O9 178°; C7-C8-O9-H19 178°	10.5

**O=C(OCc1ccccc1)[C@H](O)c1ccccc1**

conformer	shape	relative energy (kJ/mol)
1	O1-C2-O3-C4 11°; C2-O3-C4-C5 72°; O3-C4-C5-C6 -138°; O1-C2-C11-O12 11°; C2-C11-O12-H27 -6°; hydrogen bond O12-H···O1 2.04 Å	0.0
2	O1-C2-O3-C4 6°; C2-O3-C4-C5 163°; O3-C4-C5-C6 -50°; O1-C2-C11-O12 8°; C2-C11-O12-H27 -5°; hydrogen bond O12-H···O1 2.03 Å	3.6
3	O1-C2-O3-C4 5°; C2-O3-C4-C5 169°; O3-C4-C5-C6 -58°; O1-C2-C11-O12 12°; C2-C11-O12-H27 -8°; hydrogen bond O12-H···O1 2.04 Å	3.7
4	O1-C2-O3-C4 6°; C2-O3-C4-C5 165°; O3-C4-C5-C6 118°; O1-C2-C11-O12 11°; C2-C11-O12-H27 -8°; hydrogen bond O12-H···O1 2.04 Å	3.7
5	O1-C2-O3-C4 -1°; C2-O3-C4-C5 -86°; O3-C4-C5-C6 -83°; O1-C2-C11-O12 8°; C2-C11-O12-H27 -4°; hydrogen bond O12-H···O1 2.02 Å	3.9

**CC(=O)/C=C(\Cl)n1c(S)nnc1Cl**

conformer	shape	relative energy (kJ/mol)
1	C1-C2-C4-C5 -2°; C4-C5-N7-C8 -68°; N7-C8-S9-H18 -174°	0.0
2	C1-C2-C4-C5 -174°; C4-C5-N7-C8 -64°; N7-C8-S9-H18 -174°	1.1
3	C1-C2-C4-C5 1°; C4-C5-N7-C8 115°; N7-C8-S9-H18 -169°	1.6
4	C1-C2-C4-C5 -4°; C4-C5-N7-C8 111°; N7-C8-S9-H18 -172°	1.6
5	C1-C2-C4-C5 -177°; C4-C5-N7-C8 -119°; N7-C8-S9-H18 165°	2.1